Effects of one substituent, computed (isolated molecules, 298.15 K, machine-learned potential, ±0.5 kcal/mol)

Bond dissociation enthalpy:

substituent	molecule	product	bond dissociation enthalpy (kcal/mol)
ethynyl	C#CCOC(=O)c1cccc(Br)c1	C#C[CH]OC(=O)c1cccc(Br)c1 + [H]	87.5
carbamoyl	NC(=O)COC(=O)c1cccc(Br)c1	NC(=O)[CH]OC(=O)c1cccc(Br)c1 + [H]	92.7
cyclopropyl	O=C(OCC1CC1)c1cccc(Br)c1	O=C(O[CH]C1CC1)c1cccc(Br)c1 + [H]	95.9
benzyl	O=C(OCCc1ccccc1)c1cccc(Br)c1	O=C(O[CH]Cc1ccccc1)c1cccc(Br)c1 + [H]	98.3
acetamido	CC(=O)NCOC(=O)c1cccc(Br)c1	CC(=O)N[CH]OC(=O)c1cccc(Br)c1 + [H]	98.3
chloro	O=C(OCCl)c1cccc(Br)c1	O=C(O[CH]Cl)c1cccc(Br)c1 + [H]	98.4
tert-butyl	CC(C)(C)COC(=O)c1cccc(Br)c1	CC(C)(C)[CH]OC(=O)c1cccc(Br)c1 + [H]	98.7
trifluoromethyl	O=C(OCC(F)(F)F)c1cccc(Br)c1	O=C(O[CH]C(F)(F)F)c1cccc(Br)c1 + [H]	99.9

Deprotonation enthalpy:

substituent	molecule	product	deprotonation enthalpy (kcal/mol)
nitro	CC[N+](=O)[O-]	C[CH-][N+](=O)[O-]	357.0
azidocarbonyl	CCC(=O)N=[N+]=[N-]	C[CH-]C(=O)N=[N+]=[N-]	357.6
peroxycarboxy	CCC(=O)OO	C[CH-]C(=O)OO	361.0
formyl	CCC=O	C[CH-]C=O	366.8
acetyl	CCC(C)=O	C[CH-]C(C)=O	369.0
methoxycarbonyl	CCC(=O)OC	C[CH-]C(=O)OC	374.3
carbamoyl	CCC(N)=O	C[CH-]C(N)=O	377.1
methylsulfinyl	CCS(C)=O	C[CH-]S(C)=O	379.6

Loss of hydrogen from the alcohol:

substituent	molecule	product	reaction enthalpy (kcal/mol)
amino	CC(=O)CC(O)CN	CC(=O)CC(=O)CN + [H][H]	17.3
vinyl	C=CCC(O)CC(C)=O	C=CCC(=O)CC(C)=O + [H][H]	18.0
methoxy	COCC(O)CC(C)=O	COCC(=O)CC(C)=O + [H][H]	18.3
acetamido	CC(=O)CC(O)CNC(C)=O	CC(=O)CC(=O)CNC(C)=O + [H][H]	18.6
carboxy	CC(=O)CC(O)CC(=O)O	CC(=O)CC(=O)CC(=O)O + [H][H]	18.7
fluoro	CC(=O)CC(O)CF	CC(=O)CC(=O)CF + [H][H]	18.9
methylsulfonyl	CC(=O)CC(O)CS(C)(=O)=O	CC(=O)CC(=O)CS(C)(=O)=O + [H][H]	18.9
chloro	CC(=O)CC(O)CCl	CC(=O)CC(=O)CCl + [H][H]	19.8